Calculated conformers (isolated molecules, atoms numbered as in the SMILES, hydrogens last, from a machine-learned potential, ±0.4 kJ/mol):

**NS(=O)(=O)[C@]1(S)C[C@@H](Cl)C[C@@H](OC(F)(F)F)C1**

{"conformer": "1", "shape": "H18-N1-S2-O3 150°; N1-S2-C5-S6 61°; S2-C5-S6-H20 64°; C10-C11-O12-C13 -138°; C11-O12-C13-F14 -58°; S2 on C5 axial; S6 on C5 equatorial; Cl9 on C8 equatorial; O12 on C11 equatorial", "relative_energy_kj_per_mol": 0.00}
{"conformer": "2", "shape": "H18-N1-S2-O3 21°; N1-S2-C5-S6 60°; S2-C5-S6-H20 63°; C10-C11-O12-C13 -109°; C11-O12-C13-F14 177°; S2 on C5 axial; S6 on C5 equatorial; Cl9 on C8 equatorial; O12 on C11 equatorial", "relative_energy_kj_per_mol": 0.15}
{"conformer": "3", "shape": "H18-N1-S2-O3 116°; N1-S2-C5-S6 -55°; S2-C5-S6-H20 80°; C10-C11-O12-C13 -135°; C11-O12-C13-F14 -177°; S2 on C5 axial; S6 on C5 equatorial; Cl9 on C8 equatorial; O12 on C11 equatorial", "relative_energy_kj_per_mol": 3.70}
{"conformer": "4", "shape": "H18-N1-S2-O3 -50°; N1-S2-C5-S6 -54°; S2-C5-S6-H20 96°; C10-C11-O12-C13 -135°; C11-O12-C13-F14 -177°; S2 on C5 axial; S6 on C5 equatorial; Cl9 on C8 equatorial; O12 on C11 equatorial", "relative_energy_kj_per_mol": 9.67}

**N#Cc1cccc(S(=O)(=O)NCC2CC2)c1**

{"conformer": "1", "shape": "C6-C7-S8-O9 155°; C7-S8-N11-C12 62°; S8-N11-C12-C13 175°; N11-C12-C13-C14 150°", "relative_energy_kj_per_mol": 0.00}
{"conformer": "2", "shape": "C6-C7-S8-O9 172°; C7-S8-N11-C12 91°; S8-N11-C12-C13 -79°; N11-C12-C13-C14 162°", "relative_energy_kj_per_mol": 2.65}
{"conformer": "3", "shape": "C6-C7-S8-O9 36°; C7-S8-N11-C12 -90°; S8-N11-C12-C13 -84°; N11-C12-C13-C14 -80°", "relative_energy_kj_per_mol": 2.92}
{"conformer": "4", "shape": "C6-C7-S8-O9 166°; C7-S8-N11-C12 -87°; S8-N11-C12-C13 -179°; N11-C12-C13-C14 81°", "relative_energy_kj_per_mol": 2.92}
{"conformer": "5", "shape": "C6-C7-S8-O9 6°; C7-S8-N11-C12 86°; S8-N11-C12-C13 -180°; N11-C12-C13-C14 -81°", "relative_energy_kj_per_mol": 3.07}

**C=C/C=C(/C(=O)C(=O)OC)c1cccs1**

{"conformer": "1", "shape": "C1-C2-C3-C4 174°; C3-C4-C5-O6 -166°; C4-C5-C7-O8 58°; C5-C7-O9-C10 -175°; C3-C4-C11-C12 -41°", "relative_energy_kj_per_mol": 0.00}
{"conformer": "2", "shape": "C1-C2-C3-C4 175°; C3-C4-C5-O6 -172°; C4-C5-C7-O8 -69°; C5-C7-O9-C10 175°; C3-C4-C11-C12 -42°", "relative_energy_kj_per_mol": 0.60}
{"conformer": "3", "shape": "C1-C2-C3-C4 -176°; C3-C4-C5-O6 177°; C4-C5-C7-O8 -67°; C5-C7-O9-C10 175°; C3-C4-C11-C12 -135°", "relative_energy_kj_per_mol": 1.41}
{"conformer": "4", "shape": "C1-C2-C3-C4 179°; C3-C4-C5-O6 -3°; C4-C5-C7-O8 -79°; C5-C7-O9-C10 -179°; C3-C4-C11-C12 -89°", "relative_energy_kj_per_mol": 3.11}

**C=CC/C=C/[C@H](OC=C)OC(C)=O**

{"conformer": "1", "shape": "C1-C2-C3-C4 -117°; C2-C3-C4-C5 -116°; C4-C5-C6-O7 -130°; C5-C6-O7-C8 166°; C6-O7-C8-C9 0°", "relative_energy_kj_per_mol": 0.00}
{"conformer": "2", "shape": "C1-C2-C3-C4 -122°; C2-C3-C4-C5 120°; C4-C5-C6-O7 -133°; C5-C6-O7-C8 166°; C6-O7-C8-C9 0°", "relative_energy_kj_per_mol": 1.44}
{"conformer": "3", "shape": "C1-C2-C3-C4 117°; C2-C3-C4-C5 120°; C4-C5-C6-O7 -123°; C5-C6-O7-C8 166°; C6-O7-C8-C9 166°", "relative_energy_kj_per_mol": 3.16}
{"conformer": "4", "shape": "C1-C2-C3-C4 117°; C2-C3-C4-C5 115°; C4-C5-C6-O7 124°; C5-C6-O7-C8 164°; C6-O7-C8-C9 -2°", "relative_energy_kj_per_mol": 3.44}
{"conformer": "5", "shape": "C1-C2-C3-C4 -117°; C2-C3-C4-C5 11°; C4-C5-C6-O7 -125°; C5-C6-O7-C8 167°; C6-O7-C8-C9 166°", "relative_energy_kj_per_mol": 3.69}

**CSc1cc(C(C)C)oc1C(C)C**

{"conformer": "1", "shape": "C1-S2-C3-C4 -81°; C4-C5-C6-C7 6°; O9-C10-C11-C12 -60°", "relative_energy_kj_per_mol": 0.00}
{"conformer": "2", "shape": "C1-S2-C3-C4 85°; C4-C5-C6-C7 -118°; O9-C10-C11-C12 61°", "relative_energy_kj_per_mol": 0.09}
{"conformer": "3", "shape": "C1-S2-C3-C4 75°; C4-C5-C6-C7 -114°; O9-C10-C11-C12 -59°", "relative_energy_kj_per_mol": 1.32}
{"conformer": "4", "shape": "C1-S2-C3-C4 82°; C4-C5-C6-C7 -120°; O9-C10-C11-C12 -68°", "relative_energy_kj_per_mol": 1.39}
{"conformer": "5", "shape": "C1-S2-C3-C4 78°; C4-C5-C6-C7 -5°; O9-C10-C11-C12 -122°", "relative_energy_kj_per_mol": 4.90}

**CC(=O)[C@H]1C[C@H](/C=C/c2nc[nH]n2)C[C@H]2C[C@@H](C=O)CCO[C@@H]21**

{"conformer": "1", "shape": "C1-C2-C4-C5 136°; C5-C6-C7-C8 -138°; C7-C8-C9-N10 -1°; C16-C17-C18-O19 -119°; C2 on C4 equatorial; C7 on C6 axial; C16 on C15 equatorial; O22 on C23 equatorial", "relative_energy_kj_per_mol": 0.00}
{"conformer": "2", "shape": "C1-C2-C4-C5 135°; C5-C6-C7-C8 123°; C7-C8-C9-N10 0°; C16-C17-C18-O19 -118°; C2 on C4 equatorial; C7 on C6 axial; C16 on C15 equatorial; O22 on C23 equatorial", "relative_energy_kj_per_mol": 0.69}
{"conformer": "3", "shape": "C1-C2-C4-C5 -80°; C5-C6-C7-C8 -136°; C7-C8-C9-N10 3°; C16-C17-C18-O19 -118°; C2 on C4 equatorial; C7 on C6 axial; C16 on C15 equatorial; O22 on C23 equatorial", "relative_energy_kj_per_mol": 2.24}
{"conformer": "4", "shape": "C1-C2-C4-C5 136°; C5-C6-C7-C8 -136°; C7-C8-C9-N10 -179°; C16-C17-C18-O19 1°; C2 on C4 equatorial; C7 on C6 axial; C16 on C15 equatorial; O22 on C23 equatorial", "relative_energy_kj_per_mol": 3.26}
{"conformer": "5", "shape": "C1-C2-C4-C5 -83°; C5-C6-C7-C8 7°; C7-C8-C9-N10 179°; C16-C17-C18-O19 126°; C2 on C4 equatorial; C7 on C6 axial; C16 on C15 equatorial; O22 on C23 equatorial", "relative_energy_kj_per_mol": 4.24}